# Proton affinities, calculated (gas phase, 298.15 K, ±0.02 eV)

## CP(C)N(C(=O)O)C(F)(F)F

ion formed: atom, proton affinity (eV)
- C[PH+](C)N(C(=O)O)C(F)(F)F: P, 9.387
- CP(C)N(C(O)=[OH+])C(F)(F)F: O, 8.720

## NCCCc1cccc(C(=O)O)c1

- [NH3+]CCCc1cccc(C(=O)O)c1: N, 9.749
- NCCCc1cccc(C(O)=[OH+])c1: O, 8.859

## NC1CN(S)CCO1

- [NH3+]C1CN(S)CCO1: N, 9.220
- NC1C[NH+](S)CCO1: N, 9.184
- NC1CN([SH2+])CCO1: S, 7.976